# Conformers of NCc1cncc(CCO)c1CO, calculated (gas phase, atoms numbered as in the SMILES, hydrogens last, machine-learned potential, ±0.4 kJ/mol)

conformer,shape,energy above the lowest (kJ/mol)
1,H14-N1-C2-C3 178°; N1-C2-C3-C4 112°; C6-C7-C8-C9 -4°; C7-C8-C9-O10 -62°; C8-C9-O10-H24 -57°; hydrogen bond O13-H···N1 1.99 Å,0.0
2,H14-N1-C2-C3 59°; N1-C2-C3-C4 7°; C6-C7-C8-C9 -84°; C7-C8-C9-O10 -67°; C8-C9-O10-H24 175°; hydrogen bond O13-H···O10 1.94 Å,2.8
3,H14-N1-C2-C3 175°; N1-C2-C3-C4 -107°; C6-C7-C8-C9 -96°; C7-C8-C9-O10 -86°; C8-C9-O10-H24 64°; hydrogen bond O10-H···O13 1.86 Å,4.5
4,H14-N1-C2-C3 -58°; N1-C2-C3-C4 -84°; C6-C7-C8-C9 -91°; C7-C8-C9-O10 -70°; C8-C9-O10-H24 -81°; hydrogen bond O13-H···O10 1.95 Å,7.1
5,H14-N1-C2-C3 -53°; N1-C2-C3-C4 -100°; C6-C7-C8-C9 -85°; C7-C8-C9-O10 -60°; C8-C9-O10-H24 72°; hydrogen bond N1-H···O13 2.24 Å,9.2